Distorted molecules: calculated positions (Å), relaxed positions (Å), forces (eV/Å, ±0.009) and work on the way back, half of force times distance (eV); atoms in the order of the SMILES, hydrogens last

C[Si](C)(C)/C=C/C=C\[C@@H]1CO1

27
positions, relaxed positions, forces, work
C -1.70 -1.27 -2.89 -1.68 -1.27 -2.87 -0.03 1.17 1.93 0.02
Si -1.80 -0.30 -1.25 -1.80 -0.33 -1.26 -0.65 -0.51 -0.79 0.01
C -1.38 1.48 -1.54 -1.36 1.46 -1.52 2.50 -1.82 0.03 0.04
C -3.54 -0.47 -0.58 -3.54 -0.47 -0.59 -0.02 -0.12 -0.23 0.00
C -0.65 -1.05 -0.04 -0.61 -1.08 -0.03 0.73 -1.63 1.00 0.04
C 0.35 -0.42 0.59 0.39 -0.41 0.57 0.96 0.24 -0.04 0.02
C 1.33 -1.03 1.51 1.30 -1.02 1.53 -0.86 0.20 0.01 0.01
C 2.34 -0.43 2.17 2.33 -0.42 2.14 -1.25 1.02 -1.51 0.03
C 2.71 1.00 1.98 2.74 0.98 1.96 2.03 -2.37 1.19 0.04
C 4.15 1.37 2.14 4.15 1.37 2.14 -1.05 -0.45 0.26 0.00
O 3.18 1.63 3.15 3.19 1.65 3.16 0.19 0.64 0.42 0.01
H -0.74 -1.14 -3.30 -0.70 -1.15 -3.32 1.37 0.23 -0.73 0.03
H -2.43 -0.92 -3.57 -2.43 -0.91 -3.58 -0.92 0.40 -0.92 0.01
H -1.84 -2.30 -2.73 -1.86 -2.33 -2.72 -0.33 -1.42 0.23 0.03
H -2.05 1.87 -2.21 -2.05 1.92 -2.24 -1.59 1.13 -1.85 0.06
H -1.42 2.04 -0.67 -1.42 2.04 -0.60 -0.21 1.04 1.75 0.06
H -0.34 1.59 -1.92 -0.35 1.57 -1.92 -0.69 -0.11 0.01 0.00
H -3.65 0.07 0.35 -3.64 0.07 0.35 0.00 0.01 0.29 0.00
H -3.82 -1.51 -0.43 -3.81 -1.51 -0.41 0.14 0.14 0.09 0.00
H -4.25 -0.04 -1.27 -4.26 -0.06 -1.29 -0.14 0.10 -0.19 0.00
H -0.72 -2.14 0.22 -0.72 -2.13 0.23 -0.17 0.90 -0.35 0.00
H 0.51 0.62 0.34 0.54 0.64 0.34 0.01 0.26 0.12 0.00
H 1.11 -2.06 1.74 1.11 -2.07 1.75 0.15 -0.29 0.05 0.00
H 2.91 -0.99 2.86 2.93 -0.98 2.85 0.75 -0.52 0.77 0.00
H 2.14 1.56 1.34 2.14 1.61 1.32 -1.29 1.31 -1.24 0.05
H 4.48 2.23 1.60 4.53 2.23 1.62 0.37 0.39 -0.14 0.01
H 4.87 0.61 2.41 4.87 0.60 2.40 0.01 0.05 -0.17 0.00

Sum of the work: 0.49 eV. Energy above the relaxed shape: 0.49 eV

O=C[C@@H](/C=C\CF)Oc1ccccc1

25
positions, relaxed positions, forces, work
O -3.10 0.62 2.04 -3.08 0.57 2.00 -2.06 -1.70 -1.01 0.04
C -1.93 0.58 1.93 -1.90 0.79 1.99 2.05 6.31 3.51 0.80
C -1.02 0.32 0.78 -0.99 0.35 0.84 1.59 4.20 2.40 0.16
C -1.46 0.79 -0.48 -1.50 0.84 -0.48 -0.85 0.36 -1.52 0.03
C -2.43 0.22 -1.19 -2.52 0.31 -1.16 -0.01 2.31 0.30 0.11
C -3.30 -0.82 -0.73 -3.33 -0.86 -0.73 -1.66 -2.59 -0.37 0.08
F -3.46 -1.64 -1.86 -3.44 -1.74 -1.80 0.07 -0.67 0.13 0.04
O 0.32 0.83 1.22 0.28 0.87 1.16 -5.50 1.31 1.42 0.09
C 1.29 0.39 0.54 1.36 0.34 0.50 3.00 -3.39 -4.20 0.27
C 2.54 0.89 0.88 2.61 0.83 0.91 2.50 -0.55 0.07 0.11
C 3.74 0.42 0.39 3.76 0.36 0.31 -11.40 -5.68 -6.50 0.32
C 3.65 -0.59 -0.76 3.69 -0.60 -0.70 3.53 0.56 2.45 0.14
C 2.47 -1.23 -1.07 2.46 -1.08 -1.10 -1.70 3.71 1.21 0.27
C 1.22 -0.59 -0.50 1.28 -0.61 -0.51 1.01 -1.32 -0.30 0.05
H -1.39 1.32 2.78 -1.38 1.31 2.81 -0.20 -2.33 -1.43 -0.01
H -0.99 -0.63 0.95 -0.97 -0.74 0.87 0.80 -6.59 -0.42 0.39
H -1.13 1.75 -0.80 -0.99 1.72 -0.87 0.75 0.40 -0.29 0.06
H -2.72 0.73 -2.09 -2.82 0.76 -2.10 -0.19 -0.04 -0.31 0.01
H -2.89 -1.41 0.09 -2.88 -1.40 0.10 0.17 -0.08 -0.14 0.00
H -4.36 -0.65 -0.45 -4.33 -0.56 -0.45 0.94 0.95 0.01 0.06
H 2.67 1.57 1.64 2.64 1.57 1.69 -0.54 1.42 1.52 0.05
H 4.59 0.65 0.57 4.72 0.74 0.63 9.79 3.37 2.81 0.87
H 4.77 -0.89 -1.12 4.60 -0.97 -1.16 -3.16 0.37 0.46 0.24
H 2.42 -1.89 -1.90 2.39 -1.82 -1.89 -0.28 -0.71 -0.36 -0.02
H 0.23 -0.98 -0.88 0.33 -0.98 -0.86 1.36 0.41 0.57 0.07

Sum of the work: 4.21 eV. Energy above the relaxed shape: 4.21 eV

C=C[C@@H](O)CC

16
positions, relaxed positions, forces, work
C 0.74 2.42 -0.21 0.84 2.47 -0.22 1.64 6.50 1.75 0.24
C 0.72 1.45 0.63 0.80 1.31 0.42 -6.31 -3.21 -15.07 1.55
C 0.28 0.17 -0.23 0.37 0.02 -0.21 3.72 -2.70 1.97 0.39
O 1.56 -0.99 -0.14 1.42 -0.94 -0.15 -6.59 -0.06 3.37 0.44
C -0.82 -0.58 0.39 -0.83 -0.59 0.50 2.11 1.13 6.19 0.32
C -1.18 -1.87 -0.14 -1.29 -1.88 -0.15 -2.80 -3.83 1.70 0.16
H 1.18 3.40 0.47 1.16 3.38 0.27 -1.32 -1.76 -2.97 0.33
H 0.37 2.45 -1.26 0.55 2.54 -1.26 0.53 0.17 1.37 0.06
H 1.09 1.27 1.40 1.09 1.25 1.47 5.41 -2.11 12.36 0.45
H 0.22 0.26 -1.32 0.10 0.21 -1.25 -0.13 0.60 0.29 0.00
H 2.20 -0.65 -0.64 2.20 -0.54 -0.53 4.38 2.46 -3.45 -0.05
H -0.48 -0.77 1.64 -0.55 -0.77 1.54 -0.55 0.64 -3.34 0.19
H -1.51 0.24 0.57 -1.63 0.15 0.51 -1.42 -0.44 -0.38 0.12
H -0.47 -2.72 -0.05 -0.50 -2.63 -0.13 0.05 1.41 -0.42 0.08
H -1.50 -1.66 -1.10 -1.58 -1.71 -1.18 -0.51 -0.56 -2.30 0.13
H -2.12 -2.40 0.41 -2.16 -2.29 0.38 1.79 1.76 -1.07 0.08

Sum of the work: 4.48 eV. Energy above the relaxed shape: 4.84 eV

C=C/C=C(\[SiH3])C(=O)c1ccc(C#N)cc1

26
positions, relaxed positions, forces, work
C 2.87 0.52 -2.67 2.86 0.52 -2.69 -0.25 1.78 -2.48 0.03
C 1.72 1.21 -2.47 1.72 1.18 -2.44 1.35 -3.01 3.14 0.09
C 0.94 0.86 -1.24 0.91 0.88 -1.28 -2.47 2.84 -1.92 0.10
C -0.27 1.49 -0.94 -0.24 1.50 -0.91 1.85 -1.51 1.21 0.04
Si -0.98 2.97 -1.76 -1.06 2.97 -1.76 -1.96 -0.94 -2.14 0.08
C -0.92 1.17 0.42 -0.89 1.18 0.38 1.79 -0.45 -3.37 0.09
O -1.57 2.01 0.95 -1.56 2.03 0.93 -1.52 1.88 1.45 0.00
C -0.73 -0.15 1.01 -0.73 -0.17 1.02 0.03 -0.47 -1.65 0.00
C -0.66 -0.26 2.31 -0.72 -0.23 2.41 -0.23 2.16 6.54 0.37
C -0.54 -1.48 3.04 -0.61 -1.45 3.06 -0.27 1.62 1.42 0.05
C -0.53 -2.63 2.32 -0.54 -2.63 2.31 -0.61 -0.51 -1.34 0.01
C -0.52 -3.88 2.98 -0.44 -3.89 2.97 1.16 -5.15 2.62 0.06
N -0.37 -4.95 3.55 -0.35 -4.92 3.50 -0.84 4.65 -2.50 0.12
C -0.64 -2.55 0.90 -0.58 -2.57 0.91 0.93 -1.29 -0.09 0.04
C -0.67 -1.31 0.28 -0.66 -1.35 0.27 -0.12 -1.75 -0.44 0.04
H 3.26 -0.25 -2.03 3.21 -0.25 -2.02 -0.05 -0.19 0.31 0.00
H 3.43 0.78 -3.62 3.46 0.74 -3.56 -0.43 -0.58 1.39 0.05
H 1.39 1.97 -3.11 1.37 1.95 -3.12 -0.52 1.03 -0.97 0.00
H 1.29 0.11 -0.60 1.30 0.10 -0.63 0.73 -0.95 0.59 0.00
H -2.53 2.76 -1.80 -2.51 2.76 -1.76 1.24 0.23 0.05 0.01
H -0.53 3.09 -3.23 -0.59 3.04 -3.16 -0.20 -0.20 0.99 0.05
H -0.68 4.18 -1.14 -0.71 4.22 -1.08 0.40 1.29 0.84 0.04
H -0.78 0.74 2.94 -0.79 0.69 2.98 0.37 -2.26 -1.35 0.03
H -0.54 -1.53 4.17 -0.59 -1.51 4.14 0.10 0.37 -1.61 0.03
H -0.54 -3.51 0.34 -0.54 -3.49 0.34 -0.38 1.30 0.44 0.01
H -0.68 -1.30 -0.77 -0.70 -1.30 -0.80 -0.11 0.11 -1.11 0.02

Sum of the work: 1.34 eV. Energy above the relaxed shape: 1.39 eV